Isomers, computed (isolated molecules, 298.15 K)

C16H20F2O2 (±4 kJ/mol)

isomer: ΔH relative to the lowest isomer listed (kJ/mol)
FC(F)O[C@H](c1ccccc1)[C@]12CCCC[C@H]1CCO2: 12
O=C(Oc1ccccc1)[C@H]1CCCCC[C@H](C(F)F)C1: 0

C11H12ClFN2OS (±1.1 kJ/mol)

C=C[C@H]1CO[C@](F)(Cl)C[C@H]1/C=C/c1ncns1: 2
C=C[C@H]1CO[C@](F)(Cl)C[C@@H]1/C=C\c1ncns1: 3
C=C[C@H]1CO[C@](F)(Cl)C[C@@H]1/C=C/c1ncns1: 0
C=C[C@H]1CO[C@](F)(Cl)C[C@H]1/C=C\c1ncns1: 3

C13H18NO3PS2 (±1.3 kJ/mol)

CP(C)[C@H]1C[C@H](O)S[C@H](C(=O)Nc2cccc(O)c2)S1: 0
CP(C)[C@H]1C[C@@H](O)S[C@@H](C(=O)Nc2cccc(O)c2)S1: 12
CP(C)[C@H]1C[C@H](O)S[C@@H](C(=O)Nc2cccc(O)c2)S1: 7
CP(C)[C@H]1C[C@@H](O)S[C@H](C(=O)Nc2cccc(O)c2)S1: 17

C11H12BrN5O3S2 (±1.3 kJ/mol)

C[C@H](CO)[C@](CO)(Oc1ncc(Br)s1)Sc1nc(C#N)n[nH]1: 0
C[C@H](CO)[C@@](CO)(Oc1ncc(Br)s1)Sc1nc(C#N)n[nH]1: 10

C15H20 (±1 kJ/mol)

C=C(C)[C@@H]1CC[C@@H](c2ccccc2)CC1: 0
C=C(C)[C@@H]1CC[C@H](c2ccccc2)CC1: 7

C11H13NO2 (±1 kJ/mol)

CC(=O)N[C@H]1O[C@H]1c1ccc(C)cc1: 0
CC(=O)N[C@H]1O[C@@H]1c1ccc(C)cc1: 4

C12H18F3N3O2S (±1.3 kJ/mol)

N#CS[C@H]1CC[C@H](CN)C[C@H](N)[C@H]1C(=O)COC(F)(F)F: 15
N#CS[C@H]1CC[C@H](CN)C[C@H](N)[C@@H]1C(=O)COC(F)(F)F: 0
N#CS[C@H]1CC[C@@H](CN)C[C@H](N)[C@H]1C(=O)COC(F)(F)F: 9
N#CS[C@H]1CC[C@H](CN)C[C@@H](N)[C@H]1C(=O)COC(F)(F)F: 13

C7H5F2N3 (±2 kJ/mol)

FC(F)c1ccc2n[nH]nc2c1: 41
FC(F)c1ncnc2c[nH]cc12: 0
FC(F)c1cccc2nn[nH]c12: 36